Computed reaction enthalpies from bond strengths (gas phase, 298.15 K, bond dissociation enthalpies in kcal/mol, machine-learned potential, ±0.6 kcal/mol):

Cc1ccc(C2NC(=O)C2Br)cc1 + C -> Cc1ccc(C)cc1 + O=C1NCC1Br; broken C-C in Cc1ccc(C2NC(=O)C2Br)cc1 102.9, C-H in C 104.7; formed C-C in Cc1ccc(C)cc1 103.2, C-H in O=C1NCC1Br 97.4; ΔH 207.6 - 200.6 = 7.0 kcal/mol